Vibrations (computed, isolated molecules, harmonic):

C=Cc1ccc(SC)o1, C7H8OS:

Vibrational wavenumbers, cm⁻¹: 43, 107, 118, 145, 168, 226, 320, 342, 469, 496, 580, 644, 682, 722, 740, 807, 866, 926, 952, 972, 978, 995, 1008, 1025, 1052, 1152, 1212, 1286, 1316, 1352, 1387, 1438, 1474, 1492, 1531, 1598, 1689, 3054, 3152, 3156, 3162, 3183, 3257, 3259, 3273
Zero-point energy: 82.6 kcal/mol
Entropy at 298.15 K (vibrations below 60 cm^-1 counted as 60): 399.3 J/(mol K)
Rotational constants (GHz): 2.747, 0.884, 0.719

C=Cc1ccc([Si](C)(C)C)o1, C9H14OSi:

Vibrational wavenumbers, cm⁻¹: 25, 76, 80, 116, 146, 160, 163, 169, 180, 198, 209, 228, 313, 313, 409, 488, 580, 638, 642, 676, 680, 708, 708, 741, 772, 775, 808, 865, 866, 870, 870, 924, 949, 976, 1009, 1024, 1050, 1158, 1206, 1281, 1288, 1289, 1296, 1316, 1375, 1437, 1456, 1461, 1462, 1469, 1469, 1478, 1527, 1593, 1690, 3029, 3029, 3030, 3111, 3112, 3113, 3116, 3118, 3119, 3161, 3182, 3248, 3258, 3262
Zero-point energy: 128.0 kcal/mol
Entropy at 298.15 K (vibrations below 60 cm^-1 counted as 60): 484.0 J/(mol K)
Rotational constants (GHz): 1.701, 0.569, 0.492